**Calculated electron affinities of radicals (isolated molecules, 298.15 K, ±2 kJ/mol)**

radical,anion,electron affinity (kJ/mol)
CC(C)CC(C)C[NH],CC(C)CC(C)C[NH-],73.9
[S]N1C=CNC=C1,[S-]N1C=CNC=C1,120.3
CSc1cccc(C=C[CH]C(N)=O)c1,CSc1cccc(C=C[CH-]C(N)=O)c1,189.2
CSc1cccc(C=CCC([NH])=O)c1,CSc1cccc(C=CCC([NH-])=O)c1,320.0